Hydrolysis of the C(=O)-O bond with O by substituent, calculated (isolated molecules, 298.15 K, ±0.6 kcal/mol):

substituent: molecule, product, reaction enthalpy (kcal/mol)
- carboxy: NC(C(=O)O)C(=O)OCCl, NC(C(=O)O)C(=O)O + OCCl, -3.4
- carbamoyl: NC(=O)C(N)C(=O)OCCl, NC(=O)C(N)C(=O)O + OCCl, -3.4
- H: NCC(=O)OCCl, NCC(=O)O + OCCl, -1.0
- chloro: NC(Cl)C(=O)OCCl, NC(Cl)C(=O)O + OCCl, -0.9
- methylsulfonyl: CS(=O)(=O)C(N)C(=O)OCCl, CS(=O)(=O)C(N)C(=O)O + OCCl, 0.3
- cyclopropyl: NC(C(=O)OCCl)C1CC1, NC(C(=O)O)C1CC1 + OCCl, 0.3
- ethyl: CCC(N)C(=O)OCCl, CCC(N)C(=O)O + OCCl, 1.1
- tert-butyl: CC(C)(C)C(N)C(=O)OCCl, CC(C)(C)C(N)C(=O)O + OCCl, 1.3